## Computed isomers of C13H11BrFN3O (gas phase, 298.15 K, from a machine-learned potential, ±0.8 kcal/mol)

isomer: relative enthalpy (kcal/mol)
Nc1cc(F)nc(CO[C@H]2Cc3cccnc32)c1Br: 0.0
C=Cc1cc(F)cc(N(C)c2cc(O)cnn2)c1Br: 12.3